## Conformers (computed, gas phase, atoms numbered as in the SMILES, hydrogens last, machine-learned potential, ±0.004 eV)

### CO[C@@H](Br)CCS

conformer: shape | ΔE (eV)
1: C1-O2-C3-Br4 71°; O2-C3-C5-C6 -177°; C3-C5-C6-S7 -56°; C5-C6-S7-H16 81° | 0.000
2: C1-O2-C3-Br4 72°; O2-C3-C5-C6 61°; C3-C5-C6-S7 60°; C5-C6-S7-H16 64° | 0.000
3: C1-O2-C3-Br4 70°; O2-C3-C5-C6 -53°; C3-C5-C6-S7 178°; C5-C6-S7-H16 66° | 0.028
4: C1-O2-C3-Br4 70°; O2-C3-C5-C6 63°; C3-C5-C6-S7 -179°; C5-C6-S7-H16 -62° | 0.041
5: C1-O2-C3-Br4 72°; O2-C3-C5-C6 60°; C3-C5-C6-S7 65°; C5-C6-S7-H16 -175° | 0.044

16
CO[C@@H](Br)CCS conformer 1, 0.000 eV
C -0.4355 2.4951 -0.8980
O 0.0619 1.6621 0.1387
C 0.0522 0.3302 -0.1605
Br 1.4529 -0.1028 -1.5379
C 0.3176 -0.4588 1.0954
C 0.4009 -1.9652 0.9129
S -1.0642 -2.7187 0.1483
H -0.4737 3.5007 -0.4941
H 0.2288 2.4650 -1.7617
H -1.4370 2.1780 -1.1959
H -0.8613 0.0244 -0.6696
H -0.5001 -0.2167 1.7779
H 1.2439 -0.0908 1.5393
H 1.2759 -2.2448 0.3331
H 0.4846 -2.4390 1.8890
H -0.7471 -2.4186 -1.1167

16
CO[C@@H](Br)CCS conformer 2, 0.000 eV
C -2.0793 0.7015 1.0901
O -0.6689 0.6022 0.9611
C -0.2223 0.6729 -0.3303
Br -0.3847 2.5293 -1.0551
C 1.2322 0.2777 -0.3813
C 1.4593 -1.1477 0.1066
S 0.5863 -2.4166 -0.8548
H -2.5719 -0.0542 0.4749
H -2.3080 0.5307 2.1364
H -2.4183 1.6934 0.7918
H -0.8456 0.0958 -1.0117
H 1.7958 0.9678 0.2483
H 1.5897 0.3927 -1.4039
H 1.0832 -1.2622 1.1211
H 2.5221 -1.3770 0.1156
H 1.2304 -2.2062 -2.0088

16
CO[C@@H](Br)CCS conformer 3, 0.028 eV
C 0.2939 0.4609 2.5754
O 0.0467 0.5746 1.1823
C 0.5539 -0.4508 0.4351
Br -0.4472 -2.1604 0.7720
C 0.4714 -0.1060 -1.0335
C -0.9235 0.3015 -1.4770
S -0.9934 0.7624 -3.2270
H 1.3623 0.3393 2.7655
H -0.2482 -0.3895 2.9883
H -0.0574 1.3814 3.0280
H 1.5629 -0.7256 0.7440
H 1.1624 0.7211 -1.2097
H 0.8217 -0.9602 -1.6119
H -1.2454 1.1892 -0.9365
H -1.6442 -0.4873 -1.2772
H -0.7159 -0.4506 -3.7178

16
CO[C@@H](Br)CCS conformer 4, 0.041 eV
C 0.1738 1.5247 2.0740
O 0.0427 1.1574 0.7092
C -0.6566 -0.0005 0.5038
Br -2.5974 0.2389 0.9162
C -0.5252 -0.4227 -0.9394
C 0.9242 -0.7413 -1.2797
S 1.1537 -1.2278 -3.0085
H 0.8365 2.3825 2.1019
H -0.7978 1.7898 2.4902
H 0.6058 0.7043 2.6510
H -0.3644 -0.7825 1.2077
H -0.8955 0.3788 -1.5769
H -1.1524 -1.2976 -1.1059
H 1.5464 0.1418 -1.1504
H 1.3175 -1.5217 -0.6291
H 0.3887 -2.3242 -2.9641

### CC[C@@H]1[C@@H](C(=O)N(/C=N\O)[Si](C)(C)C)CCCN1CN

1: C1-C2-C3-C4 178°; C3-C4-C5-O6 63°; C4-C5-N7-C8 -1°; C5-N7-C8-N9 -115°; C8-N9-O10-H29 179°; C2 on C3 equatorial; C5 on C4 equatorial; C19 on N18 axial | 0.000
2: C1-C2-C3-C4 -166°; C3-C4-C5-O6 43°; C4-C5-N7-C8 1°; C5-N7-C8-N9 -111°; C8-N9-O10-H29 179°; C2 on C3 equatorial; C5 on C4 equatorial; C19 on N18 axial | 0.069
3: C1-C2-C3-C4 40°; C3-C4-C5-O6 19°; C4-C5-N7-C8 5°; C5-N7-C8-N9 74°; C8-N9-O10-H29 180°; C2 on C3 equatorial; C5 on C4 equatorial; C19 on N18 axial | 0.161
4: C1-C2-C3-C4 51°; C3-C4-C5-O6 39°; C4-C5-N7-C8 1°; C5-N7-C8-N9 -114°; C8-N9-O10-H29 179° | 0.168
5: C1-C2-C3-C4 -173°; C3-C4-C5-O6 -127°; C4-C5-N7-C8 -4°; C5-N7-C8-N9 -118°; C8-N9-O10-H29 179°; C2 on C3 equatorial; C5 on C4 equatorial; C19 on N18 axial | 0.182

### CC[C@@H]1[C@H](C(=O)N(/C=N/O)[Si](C)(C)C)CCCN1CN

1: C1-C2-C3-C4 -172°; C3-C4-C5-O6 -103°; C4-C5-N7-C8 17°; C5-N7-C8-N9 145°; C8-N9-O10-H29 177°; C2 on C3 axial; C5 on C4 equatorial; C19 on N18 axial | 0.000
2: C1-C2-C3-C4 -173°; C3-C4-C5-O6 -112°; C4-C5-N7-C8 17°; C5-N7-C8-N9 48°; C8-N9-O10-H29 180°; C2 on C3 axial; C5 on C4 equatorial; C19 on N18 axial | 0.053
3: C1-C2-C3-C4 52°; C3-C4-C5-O6 -114°; C4-C5-N7-C8 11°; C5-N7-C8-N9 39°; C8-N9-O10-H29 -177°; C2 on C3 axial; C5 on C4 equatorial; C19 on N18 axial | 0.119
4: C1-C2-C3-C4 -175°; C3-C4-C5-O6 -2°; C4-C5-N7-C8 -21°; C5-N7-C8-N9 -38°; C8-N9-O10-H29 176°; C2 on C3 axial; C5 on C4 equatorial; C19 on N18 axial | 0.141
5: C1-C2-C3-C4 -61°; C3-C4-C5-O6 -61°; C4-C5-N7-C8 25°; C5-N7-C8-N9 35°; C8-N9-O10-H29 -177°; C2 on C3 equatorial; C5 on C4 axial; C19 on N18 axial | 0.219